A relaxed molecule, computed positions (Å). Atoms in the order of the SMILES, hydrogens last

CO[C@H]1C=C1[S@](C)=O:

atom x y z
C1 -0.416 -2.619 -0.147
O2 -0.369 -1.230 -0.414
C3 -0.635 -0.479 0.735
C4 0.478 -0.046 1.632
C5 -0.009 0.854 0.825
S6 -0.003 2.500 0.228
C7 0.321 2.002 -1.473
O8 1.199 3.189 0.731
H9 -1.391 -2.909 0.254
H10 -0.249 -3.133 -1.088
H11 0.360 -2.905 0.567
H12 -1.631 -0.669 1.132
H13 1.193 -0.307 2.387
H14 -0.462 1.319 -1.799
H15 1.295 1.520 -1.505
H16 0.318 2.912 -2.068